## Reaction energies (computed, isolated molecules, 298.15 K, machine-learned potential, ±0.7 kcal/mol)

reaction: reaction enthalpy (kcal/mol)
CC(=O)NCCCC(C)(C)C + ClCl -> CC(=O)NCCCC(C)(C)CCl + Cl: -29.6
CC(=O)NCCCC(C)(C)C + C -> CC(C)(C)C + CCCNC(C)=O: 1.5
CC(=O)NCCCC(C)(C)C + ClCl -> CC(=O)NCC(Cl)CC(C)(C)C + Cl: -31.5
CC(=O)NCCCC(C)(C)C + C -> CCC(C)(C)C + CCNC(C)=O: 3.0
CC(=O)NCCCC(C)(C)C + O -> CC(=O)O + CC(C)(C)CCCN: 6.2
CC(=O)NCCCC(C)C + C -> CC(C)C + CCCNC(C)=O: 2.4
CC(=O)NCCCC(C)C + ClCl -> CC(=O)NCCC(Cl)C(C)C + Cl: -32.7
CC(=O)NCCCC(C)C + O -> CC(=O)O + CC(C)CCCN: 6.5
CC(=O)NCCCC(C)C + ClCl -> CC(=O)NCC(Cl)CC(C)C + Cl: -33.2
CC(=O)NCCCC(F)(F)F + C -> CCC(F)(F)F + CCNC(C)=O: 2.8
CC(=O)NCCCC(F)(F)F + O -> CC(=O)O + NCCCC(F)(F)F: 5.8
CC(=O)NCCCC(F)(F)F + ClCl -> CC(=O)NC(Cl)CCC(F)(F)F + Cl: -30.6
CC(=O)NCCCC(F)(F)F + ClCl -> CC(=O)NCC(Cl)CC(F)(F)F + Cl: -28.8